**Reaction enthalpies from bond strengths (calculated, gas phase, 298.15 K, bond dissociation enthalpies in kJ/mol, ±2 kJ/mol)**

CCC=CCN[N+](=O)[O-] + ammonia, N → N[N+](=O)[O-] + CCC=CCN
Broken: N-N in CCC=CCN[N+](=O)[O-] 215.1, N-H in ammonia, N 448.6
Formed: N-N in N[N+](=O)[O-] 215.4, N-H in CCC=CCN 419.9
ΔH = 663.7 - 635.3 = 28.4 kJ/mol

C=Cc1cnccc1S + hydrogen chloride, Cl → vinyl chloride, C=CCl + Sc1ccncc1
Broken: C-C in C=Cc1cnccc1S 485.9, Cl-H in hydrogen chloride, Cl 431.1
Formed: C-Cl in vinyl chloride, C=CCl 396.0, C-H in Sc1ccncc1 474.3
ΔH = 917.0 - 870.3 = 46.7 kJ/mol